# Conformers of C=CO[C@H](/C=C/C)CN, computed (gas phase, atoms numbered as in the SMILES, hydrogens last, machine-learned potential, ±0.1 kcal/mol)

conformer: shape, energy above the lowest (kcal/mol)
1: C1-C2-O3-C4 6°; C2-O3-C4-C5 -80°; O3-C4-C5-C6 -9°; O3-C4-C8-N9 60°; C4-C8-N9-H21 57°, 0.00
2: C1-C2-O3-C4 7°; C2-O3-C4-C5 -81°; O3-C4-C5-C6 -7°; O3-C4-C8-N9 -61°; C4-C8-N9-H21 55°, 0.04
3: C1-C2-O3-C4 172°; C2-O3-C4-C5 -77°; O3-C4-C5-C6 -7°; O3-C4-C8-N9 -65°; C4-C8-N9-H21 62°, 0.62
4: C1-C2-O3-C4 -180°; C2-O3-C4-C5 -71°; O3-C4-C5-C6 123°; O3-C4-C8-N9 -62°; C4-C8-N9-H21 61°, 0.62
5: C1-C2-O3-C4 176°; C2-O3-C4-C5 -74°; O3-C4-C5-C6 -11°; O3-C4-C8-N9 59°; C4-C8-N9-H21 -59°, 0.74